**Calculated reaction energies (isolated molecules, 298.15 K, from a machine-learned potential, ±3 kJ/mol)**

reaction,type,reaction enthalpy (kJ/mol),ΔG (kJ/mol)
O=CC1CCCC(F)C1 + hydrogen cyanide (C#N) = N#CC(O)C1CCCC(F)C1,addition of hydrogen cyanide to the carbonyl group,-57.6,-10.9
O=CC1CCCC(O)C1 + water (O) = OC1CCCC(C(O)O)C1,hydration of the carbonyl group,-29.9,15.9